## Heats of reaction, computed (gas phase, 298.15 K, ±1.8 kJ/mol)

reaction	reaction enthalpy (kJ/mol)	ΔG (kJ/mol)
CBSC + chlorine (ClCl) → CBSCCl + hydrogen chloride (Cl)	-108	-105